## Computed bond lengths and angles (isolated molecules, atoms numbered as in the SMILES, hydrogens last)

### C1CC[C@@H]2NCC[C@]23NC[C@@H]3C1

bond: length (Å)
- C1-C2: 1.528
- C2-C3: 1.523
- C3-C4: 1.514
- C4-N5: 1.477
- N5-C6: 1.477
- C6-C7: 1.529
- C7-C8: 1.524
- C8-N9: 1.489
- N9-C10: 1.482
- C10-C11: 1.543
- C11-C12: 1.522
- C12-C1: 1.530
- C8-C4: 1.528
- C11-C8: 1.544
- C1-H13: 1.093
- C1-H14: 1.092
- C2-H15: 1.092
- C2-H16: 1.095
- C3-H17: 1.093
- C3-H18: 1.093
- C4-H19: 1.098
- N5-H20: 1.010
- C6-H21: 1.094
- C6-H22: 1.089
- C7-H23: 1.092
- C7-H24: 1.091
- N9-H25: 1.013
- C10-H26: 1.091
- C10-H27: 1.092
- C11-H28: 1.090
- C12-H29: 1.093
- C12-H30: 1.094

angle: value (degrees)
- C2-C1-C12: 114.9
- C1-C2-C3: 115.6
- C2-C3-C4: 114.4
- C3-C4-N5: 110.9
- C3-C4-C8: 116.3
- N5-C4-C8: 104.9
- C4-N5-C6: 108.7
- N5-C6-C7: 104.8
- C6-C7-C8: 102.6
- C7-C8-N9: 113.8
- C7-C8-C4: 100.9
- C7-C8-C11: 115.7
- N9-C8-C4: 115.3
- N9-C8-C11: 89.5

### C1CC[C@@H]2NCC[C@@H]2NC1

bond: length (Å)
- C1-C2: 1.524
- C2-C3: 1.529
- C3-C4: 1.517
- C4-N5: 1.463
- N5-C6: 1.459
- C6-C7: 1.520
- C7-C8: 1.540
- C8-N9: 1.450
- N9-C10: 1.456
- C10-C1: 1.525
- C8-C4: 1.561
- C1-H11: 1.095
- C1-H12: 1.093
- C2-H13: 1.095
- C2-H14: 1.091
- C3-H15: 1.093
- C3-H16: 1.093
- C4-H17: 1.103
- N5-H18: 1.012
- C6-H19: 1.088
- C6-H20: 1.100
- C7-H21: 1.088
- C7-H22: 1.090
- C8-H23: 1.091
- N9-H24: 1.012
- C10-H25: 1.092
- C10-H26: 1.093

angle: value (degrees)
- C2-C1-C10: 115.0
- C1-C2-C3: 113.1
- C2-C3-C4: 114.2
- C3-C4-N5: 111.0
- C3-C4-C8: 116.9
- N5-C4-C8: 103.4
- C4-N5-C6: 105.1
- N5-C6-C7: 101.1
- C6-C7-C8: 104.5
- C7-C8-N9: 110.4
- C7-C8-C4: 103.8
- N9-C8-C4: 118.8
- C8-N9-C10: 116.1
- N9-C10-C1: 117.0

### C1CC[C@@H]2NCC[C@H]2NC1

bond: length (Å)
- C1-C2: 1.530
- C2-C3: 1.526
- C3-C4: 1.517
- C4-N5: 1.461
- N5-C6: 1.461
- C6-C7: 1.528
- C7-C8: 1.543
- C8-N9: 1.458
- N9-C10: 1.467
- C10-C1: 1.534
- C8-C4: 1.536
- C1-H11: 1.092
- C1-H12: 1.093
- C2-H13: 1.094
- C2-H14: 1.091
- C3-H15: 1.093
- C3-H16: 1.093
- C4-H17: 1.102
- N5-H18: 1.012
- C6-H19: 1.098
- C6-H20: 1.088
- C7-H21: 1.089
- C7-H22: 1.088
- C8-H23: 1.097
- N9-H24: 1.011
- C10-H25: 1.090
- C10-H26: 1.094

angle: value (degrees)
- C2-C1-C10: 113.5
- C1-C2-C3: 115.5
- C2-C3-C4: 113.4
- C3-C4-N5: 112.0
- C3-C4-C8: 113.3
- N5-C4-C8: 102.5
- C4-N5-C6: 104.6
- N5-C6-C7: 101.9
- C6-C7-C8: 104.1
- C7-C8-N9: 111.6
- C7-C8-C4: 104.8
- N9-C8-C4: 111.8
- C8-N9-C10: 116.2
- N9-C10-C1: 117.9

### C1CC[C@@H]2NCC[C@H]3CCCC[C@@]32CC1

bond: length (Å)
- C1-C2: 1.529
- C2-C3: 1.538
- C3-C4: 1.522
- C4-N5: 1.460
- N5-C6: 1.466
- C6-C7: 1.541
- C7-C8: 1.520
- C8-C9: 1.521
- C9-C10: 1.529
- C10-C11: 1.529
- C11-C12: 1.532
- C12-C13: 1.535
- C13-C14: 1.538
- C14-C15: 1.530
- C15-C1: 1.530
- C13-C4: 1.557
- C13-C8: 1.552
- C1-H16: 1.092
- C1-H17: 1.094
- C2-H18: 1.092
- C2-H19: 1.091
- C3-H20: 1.092
- C3-H21: 1.094
- C4-H22: 1.102
- N5-H23: 1.011
- C6-H24: 1.098
- C6-H25: 1.090
- C7-H26: 1.091
- C7-H27: 1.091
- C8-H28: 1.094
- C9-H29: 1.093
- C9-H30: 1.092
- C10-H31: 1.091
- C10-H32: 1.094
- C11-H33: 1.092
- C11-H34: 1.093
- C12-H35: 1.089
- C12-H36: 1.094
- C14-H37: 1.094
- C14-H38: 1.089
- C15-H39: 1.093
- C15-H40: 1.094

angle: value (degrees)
- C2-C1-C15: 114.4
- C1-C2-C3: 116.3
- C2-C3-C4: 116.3
- C3-C4-N5: 109.2
- C3-C4-C13: 116.4
- N5-C4-C13: 109.2
- C4-N5-C6: 110.6
- N5-C6-C7: 109.6
- C6-C7-C8: 108.6
- C7-C8-C9: 116.4
- C7-C8-C13: 110.7
- C9-C8-C13: 112.4
- C8-C9-C10: 108.9
- C9-C10-C11: 112.7

### C1CC[C@@H]2NCCC[C@@H]2C[C@@H](Oc2nnn[nH]2)C1

bond: length (Å)
- C1-C2: 1.538
- C2-C3: 1.532
- C3-C4: 1.527
- C4-N5: 1.459
- N5-C6: 1.458
- C6-C7: 1.519
- C7-C8: 1.524
- C8-C9: 1.532
- C9-C10: 1.533
- C10-C11: 1.517
- C11-O12: 1.466
- O12-C13: 1.318
- C13:N14: 1.311
- N14:N15: 1.368
- N15:N16: 1.283
- N16:N17: 1.354
- C11-C18: 1.519
- C18-C1: 1.532
- C9-C4: 1.531
- N17:C13: 1.341
- C1-H19: 1.094
- C1-H20: 1.091
- C2-H21: 1.091
- C2-H22: 1.094
- C3-H23: 1.092
- C3-H24: 1.093
- C4-H25: 1.105
- N5-H26: 1.012
- C6-H27: 1.090
- C6-H28: 1.102
- C7-H29: 1.091
- C7-H30: 1.092
- C8-H31: 1.095
- C8-H32: 1.092
- C9-H33: 1.091
- C10-H34: 1.090
- C10-H35: 1.090
- C11-H36: 1.090
- N17-H37: 1.003
- C18-H38: 1.091
- C18-H39: 1.091

angle: value (degrees)
- C2-C1-C18: 117.5
- C1-C2-C3: 117.1
- C2-C3-C4: 117.2
- C3-C4-N5: 107.8
- C3-C4-C9: 114.8
- N5-C4-C9: 109.0
- C4-N5-C6: 112.8
- N5-C6-C7: 108.8
- C6-C7-C8: 109.7
- C7-C8-C9: 112.0
- C8-C9-C10: 112.7
- C8-C9-C4: 109.6
- C10-C9-C4: 111.9
- C9-C10-C11: 114.0

### C1CC[C@@H]2NCCC[C@H]2C[C@H](Oc2nnn[nH]2)C1

bond: length (Å)
- C1-C2: 1.534
- C2-C3: 1.534
- C3-C4: 1.531
- C4-N5: 1.461
- N5-C6: 1.456
- C6-C7: 1.516
- C7-C8: 1.520
- C8-C9: 1.532
- C9-C10: 1.537
- C10-C11: 1.517
- C11-O12: 1.466
- O12-C13: 1.318
- C13:N14: 1.311
- N14:N15: 1.368
- N15:N16: 1.283
- N16:N17: 1.354
- C11-C18: 1.514
- C18-C1: 1.525
- C9-C4: 1.537
- N17:C13: 1.341
- C1-H19: 1.093
- C1-H20: 1.092
- C2-H21: 1.090
- C2-H22: 1.091
- C3-H23: 1.093
- C3-H24: 1.092
- C4-H25: 1.107
- N5-H26: 1.011
- C6-H27: 1.102
- C6-H28: 1.090
- C7-H29: 1.092
- C7-H30: 1.091
- C8-H31: 1.096
- C8-H32: 1.092
- C9-H33: 1.094
- C10-H34: 1.089
- C10-H35: 1.092
- C11-H36: 1.091
- N17-H37: 1.003
- C18-H38: 1.091
- C18-H39: 1.090

angle: value (degrees)
- C2-C1-C18: 117.0
- C1-C2-C3: 114.9
- C2-C3-C4: 117.1
- C3-C4-N5: 106.5
- C3-C4-C9: 117.2
- N5-C4-C9: 108.4
- C4-N5-C6: 113.7
- N5-C6-C7: 108.7
- C6-C7-C8: 109.4
- C7-C8-C9: 112.7
- C8-C9-C10: 108.7
- C8-C9-C4: 109.3
- C10-C9-C4: 113.6
- C9-C10-C11: 116.1